# Conformers (calculated, isolated molecules, atoms numbered as in the SMILES, hydrogens last, from a machine-learned potential, ±0.1 kcal/mol)

## CC(=O)[C@@H](CO)C(=O)O

| conformer | shape | energy above the lowest (kcal/mol) |
| --- | --- | --- |
| 1 | C1-C2-C4-C5 164°; C2-C4-C5-O6 64°; C4-C5-O6-H16 -65°; C2-C4-C7-O8 84°; C4-C7-O9-H17 1°; hydrogen bond O6-H···O3 2.03 Å; hydrogen bond O9-H···O6 1.75 Å | 0.00 |
| 2 | C1-C2-C4-C5 52°; C2-C4-C5-O6 51°; C4-C5-O6-H16 60°; C2-C4-C7-O8 -95°; C4-C7-O9-H17 -176°; hydrogen bond O6-H···O8 2.12 Å | 1.27 |

## CC(=O)[C@@H](COc1ccccc1)C(=O)O

| conformer | shape | energy above the lowest (kcal/mol) |
| --- | --- | --- |
| 1 | C1-C2-C4-C5 88°; C2-C4-C5-O6 -67°; C4-C5-O6-C7 -76°; C5-O6-C7-C8 177°; C2-C4-C13-O14 160°; hydrogen bond O15-H···O3 1.73 Å | 0.00 |
| 2 | C1-C2-C4-C5 45°; C2-C4-C5-O6 55°; C4-C5-O6-C7 -180°; C5-O6-C7-C8 -2°; C2-C4-C13-O14 -173°; hydrogen bond O15-H···O3 1.69 Å | 0.09 |
| 3 | C1-C2-C4-C5 119°; C2-C4-C5-O6 -63°; C4-C5-O6-C7 178°; C5-O6-C7-C8 -179°; C2-C4-C13-O14 -121° | 0.15 |
| 4 | C1-C2-C4-C5 102°; C2-C4-C5-O6 -60°; C4-C5-O6-C7 -177°; C5-O6-C7-C8 -4°; C2-C4-C13-O14 149°; hydrogen bond O15-H···O3 1.77 Å | 0.20 |
| 5 | C1-C2-C4-C5 -173°; C2-C4-C5-O6 -178°; C4-C5-O6-C7 -179°; C5-O6-C7-C8 -1°; C2-C4-C13-O14 100° | 0.61 |

## CC(=O)[C@@H](C[N+](=O)[O-])C(=O)O

| conformer | shape | energy above the lowest (kcal/mol) |
| --- | --- | --- |
| 1 | C1-C2-C4-C5 141°; C2-C4-C5-N6 -67°; C4-C5-N6-O7 3°; C2-C4-C9-O10 -121°; C4-C9-O11-H18 -179° | 0.00 |
| 2 | C1-C2-C4-C5 -137°; C2-C4-C5-N6 68°; C4-C5-N6-O7 -13°; C2-C4-C9-O10 47°; C4-C9-O11-H18 -179° | 1.47 |
| 3 | C1-C2-C4-C5 -180°; C2-C4-C5-N6 69°; C4-C5-N6-O7 15°; C2-C4-C9-O10 18°; C4-C9-O11-H18 180° | 1.55 |
| 4 | C1-C2-C4-C5 176°; C2-C4-C5-N6 67°; C4-C5-N6-O7 -165°; C2-C4-C9-O10 -169°; C4-C9-O11-H18 -180° | 2.38 |
| 5 | C1-C2-C4-C5 -174°; C2-C4-C5-N6 -172°; C4-C5-N6-O7 -107°; C2-C4-C9-O10 -40°; C4-C9-O11-H18 175° | 2.57 |

## CC(=O)C[C@@H](C(=O)O)C(F)(F)F

| conformer | shape | energy above the lowest (kcal/mol) |
| --- | --- | --- |
| 1 | C1-C2-C4-C5 -170°; C2-C4-C5-C6 64°; C4-C5-C6-O7 25°; C5-C6-O8-H19 180°; C4-C5-C9-F10 -60° | 0.00 |
| 2 | C1-C2-C4-C5 -173°; C2-C4-C5-C6 59°; C4-C5-C6-O7 -153°; C5-C6-O8-H19 -180°; C4-C5-C9-F10 58° | 1.56 |
| 3 | C1-C2-C4-C5 162°; C2-C4-C5-C6 147°; C4-C5-C6-O7 -5°; C5-C6-O8-H19 -180°; C4-C5-C9-F10 163° | 1.85 |
| 4 | C1-C2-C4-C5 172°; C2-C4-C5-C6 81°; C4-C5-C6-O7 105°; C5-C6-O8-H19 4°; C4-C5-C9-F10 63°; hydrogen bond O8-H···O3 1.83 Å | 2.50 |

## CC(=O)C[C@@H](C(=O)O)c1ccc(C#N)cc1

| conformer | shape | energy above the lowest (kcal/mol) |
| --- | --- | --- |
| 1 | C1-C2-C4-C5 -170°; C2-C4-C5-C6 62°; C4-C5-C6-O7 29°; C5-C6-O8-H23 -178°; C4-C5-C9-C10 114° | 0.00 |
| 2 | C1-C2-C4-C5 163°; C2-C4-C5-C6 167°; C4-C5-C6-O7 21°; C5-C6-O8-H23 -177°; C4-C5-C9-C10 -72° | 0.73 |
| 3 | C1-C2-C4-C5 -168°; C2-C4-C5-C6 -56°; C4-C5-C6-O7 145°; C5-C6-O8-H23 -178°; C4-C5-C9-C10 -88° | 2.34 |

## CC(=O)C[C@@H](C(=O)O)c1ccncc1

| conformer | shape | energy above the lowest (kcal/mol) |
| --- | --- | --- |
| 1 | C1-C2-C4-C5 -171°; C2-C4-C5-C6 63°; C4-C5-C6-O7 27°; C5-C6-O8-H21 -178°; C4-C5-C9-C10 111° | 0.00 |
| 2 | C1-C2-C4-C5 163°; C2-C4-C5-C6 168°; C4-C5-C6-O7 21°; C5-C6-O8-H21 -177°; C4-C5-C9-C10 -71° | 0.94 |
| 3 | C1-C2-C4-C5 -165°; C2-C4-C5-C6 -56°; C4-C5-C6-O7 144°; C5-C6-O8-H21 -178°; C4-C5-C9-C10 88° | 2.60 |